# Geometry, computed (gas phase, Å, at the energy minimum)

## C#C/C=C/C=C/CC, C8H10

Rotational constants (GHz): 12.159, 0.592, 0.584

18
C8H10
C 1.0574 0.4422 0.9187
C -1.0731 0.1038 -0.2527
H -3.0961 -0.9958 -2.8217
C -2.1416 -0.7224 -0.8904
H -3.0935 -0.5285 -0.3894
H 0.9121 1.5159 0.8901
H -1.9165 -1.7800 -0.7474
H 0.1814 -1.4631 0.3627
H -1.3688 -0.6392 -2.9123
H 4.8046 2.0289 3.0245
C 2.1682 -0.0536 1.4963
H -1.2046 1.1820 -0.2863
C 4.0459 1.4321 2.5838
C 3.1760 0.7611 2.0805
H 2.3225 -1.1254 1.5300
H -2.5152 0.6428 -2.5337
C 0.0318 -0.3884 0.3259
C -2.2906 -0.4123 -2.3786

## C#C/C=C/C=C\CC, C8H10

Rotational constants (GHz): 5.316, 0.756, 0.687

18
C8H10
H 0.7800 -0.2659 0.8639
H -0.0001 2.5075 -1.2155
H 4.2406 -2.7736 2.0970
C 0.4441 -1.0534 0.2029
C -0.7503 -0.8463 -0.5888
H -2.3716 0.2751 -1.2520
H -0.8404 3.6073 -0.1178
H -1.0345 -1.6660 -1.2390
C 2.3460 -2.4057 0.9031
H 0.8476 -2.9933 -0.5123
C 1.1640 -2.1908 0.1432
H -0.5118 1.3648 0.9500
H -1.7121 2.8475 -1.4489
H -2.2090 1.7404 0.7549
C -0.9398 2.6901 -0.6961
C -1.5137 0.2598 -0.5882
C 3.3546 -2.6057 1.5379
C -1.2935 1.5081 0.2059

## C#C/C=C\C=C\CC, C8H10

Rotational constants (GHz): 3.746, 0.990, 0.790

18
C8H10
C 0.1646 -0.3950 -0.3769
C 0.3528 0.4900 -1.3671
C -0.5780 -2.1964 2.8640
H -0.4811 3.5466 0.0575
H -0.5788 2.2579 -2.0524
C -0.2088 -2.4341 1.7379
H 1.0692 2.4696 -1.5441
H 0.3695 2.2302 0.8620
C 0.1351 1.9677 -1.2761
H 0.6935 0.1168 -2.3286
H -0.1753 -0.0681 0.5978
C -0.3470 2.4666 0.0761
H 0.7350 -2.1472 -1.5205
H -1.3007 2.0140 0.3450
H 0.4258 -3.7802 0.2012
C 0.3983 -1.8130 -0.5465
H -0.9009 -1.9857 3.8528
C 0.2270 -2.7398 0.4179